One bond to hydrogen stretched or pressed: computed positions (Å) and forces (eV/Å, ±0.009); atoms in the order of the SMILES, hydrogens last

molecule                          bond     relaxed length (Å)  length (Å)  force on H, away from its neighbour (eV/Å)  energy above the relaxed shape (eV)
C#CC/C=C\OCCCO                    C9–H21   1.09                1.42        -4.43                                       0.98
C=C[C@H](S/C=C\C1CC1)S(C)(=O)=O   C11–H25  1.09                0.96        6.52                                        0.38
OOC/C=C\c1ccccc1                  C9–H19   1.08                1.41        -4.76                                       1.04
CC[C@H]1N[C@@H]1C(=O)OC           N4–H16   1.01                1.32        -5.07                                       1.07
CS[C@@H]1CC[C@@H](B(O)O)CC1       C10–H24  1.10                1.21        -2.54                                       0.15
N#Cc1ccc(/C=N\CC(F)(F)F)cc1       C5–H17   1.09                1.30        -4.24                                       0.56
O=C(CCF)O/N=C/c1ccc(C(F)(F)F)cc1  C8–H23   1.09                1.20        -2.68                                       0.16

## C#CC/C=C\OCCCO

Positions:
C1 3.07 -1.07 3.53
C2 2.35 -0.40 2.83
C3 1.45 0.40 2.00
C4 0.02 0.01 2.19
C5 -0.83 -0.21 1.19
O6 -0.47 -0.06 -0.12
C7 -1.31 -0.75 -1.05
C8 -0.84 -0.43 -2.45
C9 -0.91 1.05 -2.79
O10 0.09 1.81 -2.14
H11 3.72 -1.65 4.13
H12 1.73 0.29 0.95
H13 1.59 1.46 2.26
H14 -0.36 -0.10 3.20
H15 -1.86 -0.50 1.35
H16 -1.25 -1.82 -0.85
H17 -2.34 -0.42 -0.90
H18 -1.48 -0.99 -3.14
H19 0.18 -0.79 -2.58
H20 -1.91 1.43 -2.54
H21 -0.71 1.23 -4.18
H22 0.09 1.55 -1.22

Forces:
C1 0.00 0.00 0.00
C2 -0.01 0.01 -0.01
C3 0.01 0.01 0.01
C4 -0.02 0.00 0.00
C5 0.04 0.01 0.02
O6 -0.02 -0.01 -0.01
C7 -0.01 0.10 0.05
C8 0.09 0.02 -0.32
C9 0.73 0.55 -3.35
O10 -0.22 -0.08 -0.43
H11 0.00 0.00 0.00
H12 0.00 0.00 0.00
H13 0.00 -0.02 0.00
H14 0.01 0.00 -0.02
H15 -0.02 0.00 0.00
H16 0.00 0.01 -0.03
H17 0.00 -0.01 0.00
H18 0.02 0.01 0.02
H19 0.00 -0.01 0.00
H20 0.08 0.08 -0.32
H21 -0.66 -0.58 4.34
H22 -0.02 -0.09 0.05

## C=C[C@H](S/C=C\C1CC1)S(C)(=O)=O

Positions:
C1 -0.06 -3.52 1.39
C2 -1.07 -2.69 1.62
C3 -1.30 -1.38 0.92
S4 -0.04 -1.00 -0.30
C5 -0.87 0.21 -1.27
C6 -0.23 1.14 -1.97
C7 1.22 1.37 -1.99
C8 1.89 1.71 -3.30
C9 1.73 2.77 -2.26
S10 -1.52 -0.06 2.15
C11 0.07 0.11 2.89
O12 -2.43 -0.57 3.13
O13 -1.84 1.14 1.44
H14 0.69 -3.33 0.64
H15 0.03 -4.44 1.96
H16 -1.81 -2.92 2.38
H17 -2.29 -1.39 0.44
H18 -1.95 0.12 -1.30
H19 -0.83 1.79 -2.60
H20 1.81 0.77 -1.30
H21 2.88 1.31 -3.48
H22 1.26 1.75 -4.18
H23 0.98 3.53 -2.43
H24 2.60 3.10 -1.72
H25 -0.05 0.78 3.57
H26 0.78 0.44 2.14
H27 0.36 -0.84 3.33

Forces:
C1 0.02 -0.01 -0.01
C2 -0.02 0.03 0.00
C3 0.00 -0.01 0.03
S4 -0.01 0.01 0.00
C5 0.00 -0.02 0.01
C6 0.00 0.01 -0.01
C7 0.00 0.02 0.00
C8 0.02 -0.01 0.01
C9 -0.02 0.00 -0.01
S10 0.02 -0.11 -0.13
C11 0.78 -4.33 -4.42
O12 0.00 0.01 0.02
O13 0.01 0.02 0.01
H14 0.00 0.00 0.01
H15 0.00 0.00 0.00
H16 0.00 0.00 0.00
H17 -0.01 0.00 -0.01
H18 0.00 0.00 0.00
H19 0.01 0.00 0.00
H20 0.00 -0.01 0.00
H21 -0.01 0.00 0.00
H22 0.00 0.01 0.00
H23 0.01 0.00 0.01
H24 0.00 0.00 0.00
H25 -0.77 4.52 4.63
H26 -0.03 -0.08 -0.04
H27 0.00 -0.04 -0.08

## OOC/C=C\c1ccccc1

Positions:
O1 3.01 1.39 -1.73
O2 1.76 0.74 -2.11
C3 1.77 -0.52 -1.43
C4 0.49 -1.21 -1.79
C5 -0.64 -1.16 -1.08
C6 -0.89 -0.40 0.16
C7 -1.73 -0.96 1.13
C8 -1.98 -0.30 2.32
C9 -1.42 0.95 2.55
C10 -0.61 1.53 1.58
C11 -0.35 0.87 0.39
H12 3.44 1.45 -2.59
H13 2.63 -1.10 -1.76
H14 1.84 -0.35 -0.35
H15 0.51 -1.81 -2.69
H16 -1.47 -1.77 -1.43
H17 -2.17 -1.94 0.95
H18 -2.62 -0.75 3.06
H19 -1.69 1.64 3.75
H20 -0.19 2.52 1.74
H21 0.25 1.34 -0.37

Forces:
O1 0.00 0.00 0.01
O2 0.01 -0.01 0.00
C3 -0.02 0.00 0.00
C4 0.03 0.00 -0.02
C5 -0.02 -0.01 0.00
C6 0.00 0.00 0.00
C7 0.08 0.05 -0.09
C8 -0.16 0.09 0.38
C9 -0.74 1.98 3.47
C10 -0.03 0.26 0.31
C11 -0.07 -0.12 0.02
H12 0.00 0.00 -0.01
H13 0.00 0.00 0.00
H14 0.00 0.00 0.00
H15 -0.01 0.00 0.00
H16 0.01 0.01 0.01
H17 0.00 0.02 0.03
H18 0.01 0.00 -0.03
H19 0.89 -2.31 -4.07
H20 0.01 0.00 -0.01
H21 0.01 0.03 0.00

## CC[C@H]1N[C@@H]1C(=O)OC

Positions:
C1 -2.07 -0.54 2.62
C2 -1.51 -0.98 1.27
C3 -0.48 -0.02 0.76
N4 0.87 -0.17 1.31
C5 0.64 -0.48 -0.11
C6 1.15 0.50 -1.09
O7 1.40 1.66 -0.83
O8 1.30 -0.04 -2.31
C9 1.78 0.88 -3.30
H10 -1.26 -0.46 3.35
H11 -2.81 -1.24 2.99
H12 -2.54 0.44 2.54
H13 -1.05 -1.97 1.37
H14 -2.31 -1.07 0.54
H15 -0.81 0.99 0.58
H16 1.45 1.02 1.35
H17 0.71 -1.52 -0.39
H18 2.74 1.28 -3.01
H19 1.86 0.30 -4.21
H20 1.07 1.70 -3.43

Forces:
C1 0.02 -0.02 0.00
C2 0.02 0.02 0.07
C3 0.00 0.27 -0.05
N4 2.20 3.99 0.57
C5 0.10 0.29 -0.03
C6 -0.04 -0.07 -0.07
O7 0.04 0.08 -0.04
O8 -0.01 0.02 0.03
C9 0.00 0.01 0.01
H10 -0.01 0.00 -0.01
H11 -0.01 -0.01 0.01
H12 0.00 0.02 0.00
H13 0.00 -0.03 0.00
H14 0.01 0.00 -0.02
H15 -0.04 -0.04 -0.03
H16 -2.33 -4.49 -0.45
H17 0.05 -0.03 0.01
H18 0.00 0.00 -0.01
H19 0.00 -0.02 -0.01
H20 -0.01 0.01 0.00

## CS[C@@H]1CC[C@@H](B(O)O)CC1

Positions:
C1 -0.83 -3.25 2.19
S2 -1.94 -2.16 1.29
C3 -0.74 -1.15 0.38
C4 0.09 -0.25 1.28
C5 1.05 0.61 0.47
C6 0.30 1.45 -0.58
B7 1.30 2.39 -1.37
O8 2.09 3.24 -0.66
O9 1.42 2.40 -2.73
C10 -0.55 0.55 -1.46
C11 -1.51 -0.32 -0.65
H12 -0.28 -2.72 2.96
H13 -0.14 -3.73 1.51
H14 -1.45 -4.01 2.66
H15 -0.08 -1.84 -0.15
H16 0.66 -0.85 2.00
H17 -0.58 0.39 1.86
H18 1.63 1.26 1.12
H19 1.77 -0.03 -0.04
H20 -0.38 2.12 -0.02
H21 2.66 3.76 -1.23
H22 0.84 1.78 -3.17
H23 0.10 -0.11 -2.05
H24 -1.20 1.20 -2.25
H25 -2.22 0.32 -0.12
H26 -2.08 -0.98 -1.30

Forces:
C1 0.04 0.03 0.00
S2 -0.01 0.00 -0.01
C3 0.02 0.02 -0.02
C4 0.03 -0.03 0.05
C5 -0.01 -0.04 -0.04
C6 -0.07 0.09 -0.04
B7 0.00 0.01 -0.02
O8 0.01 0.00 0.00
O9 0.02 0.01 0.02
C10 -1.22 1.24 -1.41
C11 -0.07 0.06 -0.06
H12 -0.01 -0.01 -0.02
H13 -0.01 0.00 0.01
H14 -0.02 -0.02 0.02
H15 0.01 0.00 0.00
H16 -0.02 0.02 -0.02
H17 0.00 0.00 0.00
H18 0.00 0.02 0.01
H19 0.01 -0.01 0.00
H20 0.01 -0.01 -0.01
H21 -0.01 -0.01 0.00
H22 -0.03 -0.01 -0.01
H23 -0.05 0.05 -0.07
H24 1.36 -1.39 1.63
H25 0.01 -0.01 0.00
H26 0.00 0.00 0.00

## N#Cc1ccc(/C=N\CC(F)(F)F)cc1

Positions:
N1 2.52 -0.90 -4.72
C2 2.14 -0.79 -3.63
C3 1.68 -0.66 -2.28
C4 0.42 -1.16 -1.93
C5 -0.02 -1.02 -0.62
C6 0.77 -0.40 0.34
C7 0.35 -0.24 1.76
N8 -0.78 0.09 2.24
C9 -1.88 0.41 1.36
C10 -2.72 1.48 2.01
F11 -2.02 2.60 2.23
F12 -3.74 1.80 1.21
F13 -3.24 1.09 3.18
C14 2.04 0.06 -0.02
C15 2.49 -0.05 -1.32
H16 -0.19 -1.65 -2.67
H17 -1.18 -1.51 -0.29
H18 1.14 -0.41 2.49
H19 -1.59 0.78 0.38
H20 -2.53 -0.46 1.24
H21 2.67 0.53 0.73
H22 3.47 0.32 -1.61

Forces:
N1 -0.02 0.01 0.07
C2 0.01 -0.01 -0.07
C3 0.03 0.02 0.04
C4 -0.21 -0.10 0.02
C5 -3.39 -1.45 0.92
C6 -0.21 -0.06 0.12
C7 -0.02 0.00 -0.02
N8 -0.02 0.01 -0.01
C9 0.00 0.01 0.03
C10 0.00 0.01 0.02
F11 0.00 0.01 0.00
F12 -0.01 0.00 -0.01
F13 0.01 0.00 0.00
C14 0.01 -0.02 -0.09
C15 0.02 0.02 0.02
H16 0.00 0.00 -0.01
H17 3.79 1.56 -1.08
H18 0.03 -0.01 0.02
H19 -0.01 -0.01 0.01
H20 0.00 0.02 0.00
H21 -0.01 0.00 0.02
H22 -0.02 -0.01 0.00

## O=C(CCF)O/N=C/c1ccc(C(F)(F)F)cc1

Positions:
O1 1.34 -0.62 3.28
C2 0.22 -0.23 3.39
C3 -0.53 -0.03 4.69
C4 -0.19 -1.12 5.68
F5 -0.75 -2.31 5.24
O6 -0.59 0.15 2.35
N7 0.08 0.10 1.11
C8 -0.77 0.30 0.17
C9 -0.33 0.31 -1.22
C10 -1.28 0.51 -2.22
C11 -0.89 0.53 -3.56
C12 0.44 0.34 -3.89
C13 0.88 0.32 -5.32
F14 1.17 -0.92 -5.73
F15 1.98 1.05 -5.51
F16 -0.06 0.79 -6.15
C17 1.40 0.14 -2.89
C18 1.02 0.12 -1.56
H19 -0.21 0.94 5.09
H20 -1.60 0.02 4.51
H21 -0.61 -0.89 6.66
H22 0.88 -1.26 5.75
H23 -1.93 0.47 0.42
H24 -2.31 0.66 -1.96
H25 -1.63 0.69 -4.34
H26 2.43 0.00 -3.16
H27 1.74 -0.03 -0.78

Forces:
O1 0.02 0.00 0.00
C2 -0.03 0.01 0.01
C3 -0.01 0.01 -0.03
C4 -0.01 0.00 -0.01
F5 0.01 0.00 0.00
O6 0.04 -0.01 0.05
N7 -0.23 0.04 -0.03
C8 -2.31 0.34 0.53
C9 -0.13 0.03 -0.01
C10 0.00 -0.01 -0.01
C11 0.00 0.02 0.01
C12 0.02 -0.01 -0.01
C13 0.02 0.00 0.01
F14 0.00 0.02 0.00
F15 -0.01 -0.01 0.00
F16 -0.01 0.00 -0.01
C17 -0.03 0.01 0.01
C18 0.04 -0.02 0.02
H19 0.00 -0.01 0.00
H20 0.02 0.00 0.01
H21 0.00 0.00 0.01
H22 0.00 0.00 0.01
H23 2.60 -0.39 -0.54
H24 0.02 0.00 0.01
H25 -0.01 0.00 -0.01
H26 0.01 0.00 0.00
H27 -0.01 0.00 -0.02